Conformers of CC(=O)OC/C=C\c1ccc(N)cc1, computed (isolated molecules, atoms numbered as in the SMILES, hydrogens last, machine-learned potential, ±0.1 kcal/mol):

conformer	shape	ΔE (kcal/mol)
1	C1-C2-O4-C5 177°; C2-O4-C5-C6 -75°; O4-C5-C6-C7 -92°; C6-C7-C8-C9 35°; C10-C11-N12-H24 26°	0.00
2	C1-C2-O4-C5 -179°; C2-O4-C5-C6 -175°; O4-C5-C6-C7 -145°; C6-C7-C8-C9 -33°; C10-C11-N12-H24 157°	0.51
3	C1-C2-O4-C5 -178°; C2-O4-C5-C6 -174°; O4-C5-C6-C7 -146°; C6-C7-C8-C9 149°; C10-C11-N12-H24 26°	0.57
4	C1-C2-O4-C5 179°; C2-O4-C5-C6 -177°; O4-C5-C6-C7 -97°; C6-C7-C8-C9 35°; C10-C11-N12-H24 -27°	0.60
5	C1-C2-O4-C5 179°; C2-O4-C5-C6 175°; O4-C5-C6-C7 99°; C6-C7-C8-C9 145°; C10-C11-N12-H24 -26°	0.61